Isomers (computed, gas phase, 298.15 K):

C5H12N4O (±0.8 kJ/mol)

isomer: enthalpy above the lowest of these (kJ/mol)
C/C(=N/O)N1CC[C@@H]1NN: 0
C/C(=N\O)N1CC[C@@H]1NN: 3

C14H16O3 (±1.1 kJ/mol)

Cc1ccc([C@@H](O)[C@H](O)Cc2ccco2)cc1: 0
Cc1ccc([C@@H](O)[C@@H](O)Cc2ccco2)cc1: 0

C5H8N2O (±0.8 kJ/mol)

C1C[C@@H]([C@@H]2CO2)N=N1: 0
C1C[C@@H]([C@H]2CO2)N=N1: 1

C13H15NO3 (±1.1 kJ/mol)

COc1ccc([C@@H]2CC[C@H](C(N)=O)C2=O)cc1: 0
COc1ccc([C@@H]2CC[C@@H](C(N)=O)C2=O)cc1: 0

C9H18O2S (±0.9 kJ/mol)

CC(C)[C@@H]1CC[C@H](S(C)(=O)=O)C1: 0
CC(C)[C@@H]1CC[C@@H](S(C)(=O)=O)C1: 0

C8H15F3O3 (±3 kJ/mol)

COC(CC(C)C)(OC)OC(F)(F)F: 0
COC(COC(F)(F)F)(OC)C(C)C: 32

C8H16O (±0.8 kJ/mol)

CC[C@@H]1CCC[C@H]1OC: 0
CC[C@@H]1CCC[C@@H]1OC: 0

C7H8F3NO2 (±1 kJ/mol)

CO[C@@]1(C#N)CC[C@@H](C(F)(F)F)O1: 0
CO[C@@]1(C#N)CC[C@H](C(F)(F)F)O1: 0